Computed conformers (gas phase, atoms numbered as in the SMILES, hydrogens last, from a machine-learned potential, ±0.4 kJ/mol)

**O/N=C/OCC[C@H]1CC[C@@H](Cl)C1**

| conformer | shape | energy above the lowest (kJ/mol) |
| --- | --- | --- |
| 1 | H13-O1-N2-C3 180°; N2-C3-O4-C5 0°; C3-O4-C5-C6 -180°; O4-C5-C6-C7 178°; C5-C6-C7-C8 63° | 0.00 |
| 2 | H13-O1-N2-C3 -179°; N2-C3-O4-C5 0°; C3-O4-C5-C6 179°; O4-C5-C6-C7 -61°; C5-C6-C7-C8 -180° | 0.68 |
| 3 | H13-O1-N2-C3 -175°; N2-C3-O4-C5 -1°; C3-O4-C5-C6 -80°; O4-C5-C6-C7 172°; C5-C6-C7-C8 170° | 1.49 |
| 4 | H13-O1-N2-C3 179°; N2-C3-O4-C5 0°; C3-O4-C5-C6 180°; O4-C5-C6-C7 179°; C5-C6-C7-C8 64° | 2.41 |
| 5 | H13-O1-N2-C3 -179°; N2-C3-O4-C5 0°; C3-O4-C5-C6 80°; O4-C5-C6-C7 57°; C5-C6-C7-C8 60° | 3.54 |

**O/N=C\OCC[C@H]1CC[C@@H](Cl)C1**

| conformer | shape | energy above the lowest (kJ/mol) |
| --- | --- | --- |
| 1 | H13-O1-N2-C3 -180°; N2-C3-O4-C5 176°; C3-O4-C5-C6 -178°; O4-C5-C6-C7 60°; C5-C6-C7-C8 60° | 0.00 |
| 2 | H13-O1-N2-C3 -180°; N2-C3-O4-C5 168°; C3-O4-C5-C6 -76°; O4-C5-C6-C7 -60°; C5-C6-C7-C8 72° | 3.12 |
| 3 | H13-O1-N2-C3 179°; N2-C3-O4-C5 178°; C3-O4-C5-C6 180°; O4-C5-C6-C7 60°; C5-C6-C7-C8 60° | 3.62 |
| 4 | H13-O1-N2-C3 -180°; N2-C3-O4-C5 166°; C3-O4-C5-C6 -77°; O4-C5-C6-C7 -55°; C5-C6-C7-C8 -179° | 4.21 |
| 5 | H13-O1-N2-C3 180°; N2-C3-O4-C5 -173°; C3-O4-C5-C6 79°; O4-C5-C6-C7 176°; C5-C6-C7-C8 63° | 4.57 |

**OCC[C@H](F)C1CC1**

| conformer | shape | energy above the lowest (kJ/mol) |
| --- | --- | --- |
| 1 | H9-O1-C2-C3 172°; O1-C2-C3-C4 -63°; C2-C3-C4-F5 -62°; C3-C4-C6-C7 -90° | 0.00 |
| 2 | H9-O1-C2-C3 -51°; O1-C2-C3-C4 75°; C2-C3-C4-F5 -57°; C3-C4-C6-C7 82° | 2.14 |
| 3 | H9-O1-C2-C3 175°; O1-C2-C3-C4 59°; C2-C3-C4-F5 -176°; C3-C4-C6-C7 -94° | 2.15 |
| 4 | H9-O1-C2-C3 47°; O1-C2-C3-C4 -72°; C2-C3-C4-F5 59°; C3-C4-C6-C7 -89° | 2.66 |
| 5 | H9-O1-C2-C3 45°; O1-C2-C3-C4 -71°; C2-C3-C4-F5 61°; C3-C4-C6-C7 89° | 5.13 |

**CSCNC(=O)NCNC(C)=O**

| conformer | shape | energy above the lowest (kJ/mol) |
| --- | --- | --- |
| 1 | C1-S2-C3-N4 65°; S2-C3-N4-C5 -98°; C3-N4-C5-O6 -12°; N4-C5-N7-C8 167°; C5-N7-C8-N9 -67° | 0.00 |
| 2 | C1-S2-C3-N4 -57°; S2-C3-N4-C5 -77°; C3-N4-C5-O6 -162°; N4-C5-N7-C8 172°; C5-N7-C8-N9 -64° | 5.85 |
| 3 | C1-S2-C3-N4 75°; S2-C3-N4-C5 84°; C3-N4-C5-O6 11°; N4-C5-N7-C8 -15°; C5-N7-C8-N9 103°; hydrogen bond N4-H···O12 1.92 Å | 8.12 |
| 4 | C1-S2-C3-N4 -64°; S2-C3-N4-C5 96°; C3-N4-C5-O6 -153°; N4-C5-N7-C8 170°; C5-N7-C8-N9 -66° | 9.28 |
| 5 | C1-S2-C3-N4 70°; S2-C3-N4-C5 177°; C3-N4-C5-O6 -160°; N4-C5-N7-C8 167°; C5-N7-C8-N9 -67° | 13.72 |

**N#C[C@H]1CC[C@H]2CCCC[C@H]21**

| conformer | shape | energy above the lowest (kJ/mol) |
| --- | --- | --- |
| 1 | C5 on C6 axial; C3 on C11 equatorial | 0.00 |
| 2 | C5 on C6 equatorial; C3 on C11 axial | 6.19 |
| 3 | differs in other angles | 12.52 |

**N#C[C@H]1CC[C@H]2CCCC[C@@H]21**

| conformer | shape | energy above the lowest (kJ/mol) |
| --- | --- | --- |
| 1 | C5 on C6 equatorial; C3 on C11 equatorial | 0.00 |
| 2 | differs in other angles | 25.99 |